Calculated conformers (isolated molecules, atoms numbered as in the SMILES, hydrogens last, machine-learned potential, ±0.4 kJ/mol)

COP(=O)(Cc1ccc(Cl)cc1)OC

conformer: shape, ΔE (kJ/mol)
- 1: C1-O2-P3-O4 27°; O2-P3-C5-C6 59°; P3-C5-C6-C7 -106°; O2-P3-O13-C14 -76°, 0.00
- 2: C1-O2-P3-O4 31°; O2-P3-C5-C6 -174°; P3-C5-C6-C7 -67°; O2-P3-O13-C14 -80°, 5.76
- 3: C1-O2-P3-O4 30°; O2-P3-C5-C6 -49°; P3-C5-C6-C7 -85°; O2-P3-O13-C14 -72°, 7.38
- 4: C1-O2-P3-O4 27°; O2-P3-C5-C6 62°; P3-C5-C6-C7 69°; O2-P3-O13-C14 -159°, 8.25
- 5: C1-O2-P3-O4 -40°; O2-P3-C5-C6 -166°; P3-C5-C6-C7 126°; O2-P3-O13-C14 54°, 11.80

CO/C=C/C=N/C(N)=O

- 1: C1-O2-C3-C4 0°; C3-C4-C5-N6 -180°; C5-N6-C7-N8 179°; N6-C7-N8-H16 178°, 0.00
- 2: C1-O2-C3-C4 -179°; C3-C4-C5-N6 -180°; C5-N6-C7-N8 -179°; N6-C7-N8-H16 0°, 8.79
- 3: C1-O2-C3-C4 0°; C3-C4-C5-N6 -1°; C5-N6-C7-N8 -179°; N6-C7-N8-H16 -3°, 10.52
- 4: C1-O2-C3-C4 -179°; C3-C4-C5-N6 1°; C5-N6-C7-N8 -180°; N6-C7-N8-H16 178°, 18.46